**Bond strengths (computed, gas phase, 298.15 K, ±1.9 kJ/mol)**

C=CC=NCF

| bond | radicals formed | bond dissociation enthalpy (kJ/mol) |
| --- | --- | --- |
| C-H | C=CC=N[CH]F + [H] (hydrogen atom) | 331 |
| C-N | C=CC=[N] + [CH2]F | 345 |
| C-F | [CH2]N=CC=C + [F] (fluorine atom) | 416 |
| C-H | C=C[C]=NCF + [H] (hydrogen atom) | 422 |
| C-C | [CH]=C (vinyl radical) + [CH]=NCF | 448 |
| C-H | C=[C]C=NCF + [H] (hydrogen atom) | 455 |
| C-H | [CH]=CC=NCF + [H] (hydrogen atom) | 468 |

NCN=CCC(N)=O

| bond | radicals formed | bond dissociation enthalpy (kJ/mol) |
| --- | --- | --- |
| C-N | [CH2]N + [N]=CCC(N)=O | 305 |
| C-N | [NH2] (amino radical) + [CH2]N=CCC(N)=O | 322 |
| C-C | [CH2]C=NCN + N[C]=O | 324 |
| C-H | N[CH]N=CCC(N)=O + [H] (hydrogen atom) | 326 |
| C-H | NCN=C[CH]C(N)=O + [H] (hydrogen atom) | 360 |
| C-C | [CH]=NCN + [CH2]C(N)=O | 368 |
| C-H | NCN=[C]CC(N)=O + [H] (hydrogen atom) | 405 |
| C-N | NCN=CC[C]=O + [NH2] (amino radical) | 421 |
| N-H | [NH]CN=CCC(N)=O + [H] (hydrogen atom) | 429 |
| N-H | [NH]C(=O)CC=NCN + [H] (hydrogen atom) | 476 |

CC=C=CC=O

| bond | radicals formed | bond dissociation enthalpy (kJ/mol) |
| --- | --- | --- |
| C-C | [CH]=C=CC + [CH]=O (formyl radical) | 319 |
| C-C | [CH3] (methyl radical) + [CH]=C=CC=O | 329 |
| C-H | C[C]=C=CC=O + [H] (hydrogen atom) | 354 |
| C-H | [CH2]C=C=CC=O + [H] (hydrogen atom) | 375 |
| C-H | CC=C=C[C]=O + [H] (hydrogen atom) | 382 |
| C-H | CC=C=[C]C=O + [H] (hydrogen atom) | 385 |

C#Cc1ncnn1C#N

| bond | radicals formed | bond dissociation enthalpy (kJ/mol) |
| --- | --- | --- |
| C-N | C#CC1=NC=N[N]1 + [C]#N | 440 |
| C-H | C#Cc1n[c]nn1C#N + [H] (hydrogen atom) | 500 |
| C-H | [C]#Cc1ncnn1C#N + [H] (hydrogen atom) | 565 |
| C-C | [C]#C + N#Cn1[c]ncn1 | 604 |

Cc1nc(C=O)cs1

| bond | radicals formed | bond dissociation enthalpy (kJ/mol) |
| --- | --- | --- |
| C-H | [CH2]c1nc(C=O)cs1 + [H] (hydrogen atom) | 375 |
| C-H | Cc1nc([C]=O)cs1 + [H] (hydrogen atom) | 386 |
| C-C | Cc1n[c]cs1 + [CH]=O (formyl radical) | 421 |
| C-C | [CH3] (methyl radical) + O=Cc1cs[c]n1 | 441 |
| C-H | Cc1nc(C=O)[c]s1 + [H] (hydrogen atom) | 502 |

O=C(NCO)NCS

| bond | radicals formed | bond dissociation enthalpy (kJ/mol) |
| --- | --- | --- |
| C-S | [CH2]NC(=O)NCO + [SH] (sulfanyl radical) | 292 |
| C-N | [NH]C(=O)NCO + [CH2]S | 365 |
| S-H | O=C(NCO)NC[S] + [H] (hydrogen atom) | 371 |
| C-H | O=C(N[CH]S)NCO + [H] (hydrogen atom) | 389 |
| C-O | [CH2]NC(=O)NCS + [OH] (hydroxyl radical) | 394 |
| C-N | [NH]C(=O)NCS + [CH2]O | 396 |
| C-N | O=[C]NCO + [NH]CS | 406 |
| C-H | O=C(N[CH]O)NCS + [H] (hydrogen atom) | 407 |
| C-N | O=[C]NCS + [NH]CO | 410 |
| N-H | O=C([N]CS)NCO + [H] (hydrogen atom) | 432 |
| N-H | O=C([N]CO)NCS + [H] (hydrogen atom) | 439 |
| O-H | [O]CNC(=O)NCS + [H] (hydrogen atom) | 452 |

C=CC=C(C=O)[N+](=O)[O-]

| bond | radicals formed | bond dissociation enthalpy (kJ/mol) |
| --- | --- | --- |
| C-N | C=CC=[C]C=O + O=[N+][O-] | 287 |
| C-H | C=CC=C([C]=O)[N+](=O)[O-] + [H] (hydrogen atom) | 384 |
| C-H | C=[C]C=C(C=O)[N+](=O)[O-] + [H] (hydrogen atom) | 407 |
| C-C | C=CC=[C][N+](=O)[O-] + [CH]=O (formyl radical) | 413 |
| C-H | C=C[C]=C(C=O)[N+](=O)[O-] + [H] (hydrogen atom) | 439 |
| C-H | [CH]=CC=C(C=O)[N+](=O)[O-] + [H] (hydrogen atom) | 472 |
| C-C | [CH]=C (vinyl radical) + [CH]=C(C=O)[N+](=O)[O-] | 508 |